Computed electron affinities of radicals (isolated molecules, 298.15 K, from a machine-learned potential, ±2 kJ/mol)

| radical | anion | electron affinity (kJ/mol) |
| --- | --- | --- |
| COCNC(=O)N[CH]C(=O)OC | COCNC(=O)N[CH-]C(=O)OC | 180 |
| COC[N]C(=O)NCC(=O)OC | COC[N-]C(=O)NCC(=O)OC | 265 |
| COCNC(=O)[N]CC(=O)OC | COCNC(=O)[N-]CC(=O)OC | 277 |